**Conformers (calculated, gas phase, atoms numbered as in the SMILES, hydrogens last, machine-learned potential, ±0.1 kcal/mol)**

C[C@H](c1cc[nH]c1)[C@](C)(F)Sc1nc(C#N)c[nH]1

conformer	shape	ΔE (kcal/mol)
1	C1-C2-C3-C4 -37°; C1-C2-C8-C9 65°; C2-C8-S11-C12 53°; C8-S11-C12-N13 -120°	0.00
2	C1-C2-C3-C4 159°; C1-C2-C8-C9 -70°; C2-C8-S11-C12 59°; C8-S11-C12-N13 -131°	0.09
3	C1-C2-C3-C4 151°; C1-C2-C8-C9 65°; C2-C8-S11-C12 54°; C8-S11-C12-N13 -123°	1.25
4	C1-C2-C3-C4 -49°; C1-C2-C8-C9 57°; C2-C8-S11-C12 174°; C8-S11-C12-N13 129°	1.61
5	C1-C2-C3-C4 -58°; C1-C2-C8-C9 174°; C2-C8-S11-C12 -178°; C8-S11-C12-N13 125°	1.90

C[C@H](c1cc[nH]c1)[C@@](C)(F)Sc1nc(C#N)c[nH]1

conformer	shape	ΔE (kcal/mol)
1	C1-C2-C3-C4 -44°; C1-C2-C8-C9 -48°; C2-C8-S11-C12 -68°; C8-S11-C12-N13 145°	0.00
2	C1-C2-C3-C4 167°; C1-C2-C8-C9 69°; C2-C8-S11-C12 -50°; C8-S11-C12-N13 117°	0.09
3	C1-C2-C3-C4 -37°; C1-C2-C8-C9 68°; C2-C8-S11-C12 -50°; C8-S11-C12-N13 115°	0.32
4	C1-C2-C3-C4 135°; C1-C2-C8-C9 -179°; C2-C8-S11-C12 179°; C8-S11-C12-N13 -127°	0.66
5	C1-C2-C3-C4 -52°; C1-C2-C8-C9 -168°; C2-C8-S11-C12 -62°; C8-S11-C12-N13 124°	0.88